Geometry and vibrations, computed (gas phase, Å, at the energy minimum)

**CC(C)/C=N/CC1CC1, C8H15N**

Vibrational wavenumbers, cm⁻¹: 32, 58, 96, 103, 204, 223, 255, 283, 299, 359, 402, 464, 484, 568, 778, 814, 847, 867, 917, 934, 945, 958, 966, 986, 1040, 1050, 1062, 1076, 1138, 1138, 1172, 1195, 1201, 1224, 1225, 1280, 1323, 1345, 1355, 1395, 1401, 1420, 1432, 1474, 1495, 1496, 1498, 1510, 1518, 1520, 1729, 2958, 2961, 3029, 3031, 3068, 3071, 3101, 3109, 3119, 3120, 3140, 3146, 3177, 3227, 3240
Zero-point energy: 135.9 kcal/mol
Entropy at 298.15 K (vibrations below 60 cm^-1 counted as 60): 422.3 J/(mol K)
Rotational constants (GHz): 3.841, 0.684, 0.619

24
CC(C)/C=N/CC1CC1 C8H15N
C -0.2967 0.3554 -2.7285
C 0.9782 0.4724 -1.8955
C 2.1367 -0.2564 -2.5710
C 0.7367 -0.0976 -0.5321
N 0.7750 0.6016 0.5239
C 0.4717 -0.0742 1.7741
C -0.7877 0.4867 2.3752
C -1.6124 -0.3870 3.2738
C -2.1038 -0.0439 1.8919
H -1.1153 0.9104 -2.2726
H -0.1340 0.7432 -3.7336
H -0.6022 -0.6887 -2.8191
H 1.2319 1.5243 -1.7628
H 2.3007 0.1347 -3.5745
H 3.0595 -0.1434 -2.0034
H 1.9208 -1.3228 -2.6599
H 0.5099 -1.1747 -0.4955
H 0.3502 -1.1580 1.6324
H 1.3101 0.0852 2.4544
H -0.7489 1.5401 2.6145
H -1.2649 -1.3954 3.4454
H -2.1074 0.0708 4.1160
H -2.0754 -0.8234 1.1436
H -2.9327 0.6409 1.8036

**CC(C)/C=N\CC1CC1, C8H15N**

Vibrational wavenumbers, cm⁻¹: 32, 48, 77, 149, 222, 227, 253, 287, 330, 362, 398, 448, 574, 599, 778, 813, 845, 858, 914, 926, 933, 944, 955, 983, 1022, 1039, 1052, 1076, 1137, 1140, 1172, 1194, 1201, 1206, 1224, 1277, 1328, 1344, 1346, 1401, 1415, 1424, 1428, 1474, 1495, 1497, 1510, 1512, 1516, 1524, 1716, 3010, 3030, 3031, 3049, 3071, 3084, 3103, 3112, 3116, 3118, 3141, 3147, 3177, 3227, 3240
Zero-point energy: 136.2 kcal/mol
Entropy at 298.15 K (vibrations below 60 cm^-1 counted as 60): 418.2 J/(mol K)
Rotational constants (GHz): 2.814, 0.895, 0.792

24
CC(C)/C=N\CC1CC1 C8H15N
C -1.9145 -0.8200 -2.0792
C -0.8711 -0.8247 -0.9639
C -0.3345 -2.2356 -0.7305
C -1.5072 -0.3312 0.3106
N -1.2577 0.6811 1.0370
C -0.1831 1.5994 0.6925
C 0.9958 1.3695 1.5986
C 2.0384 0.3690 1.1949
C 2.3502 1.8428 1.1630
H -1.4964 -1.2313 -2.9977
H -2.2715 0.1885 -2.2834
H -2.7737 -1.4316 -1.7984
H -0.0428 -0.1793 -1.2516
H -1.1412 -2.9049 -0.4267
H 0.1056 -2.6344 -1.6443
H 0.4237 -2.2461 0.0515
H -2.3230 -0.9702 0.6596
H 0.1489 1.5292 -0.3484
H -0.5687 2.6083 0.8450
H 0.7713 1.4318 2.6541
H 2.4995 -0.2307 1.9642
H 1.9073 -0.1315 0.2460
H 3.0192 2.2364 1.9123
H 2.4255 2.3155 0.1946